## Calculated electron affinities of radicals (gas phase, 298.15 K, ±1.9 kJ/mol)

radical: anion | electron affinity (kJ/mol)
- C[C](C(=O)O)N(C)C: C[C-](C(=O)O)N(C)C | 118
- FCC1CC[N]1: FCC1CC[N-]1 | 91
- O=S1(=O)[CH]CC=C1Oc1ccccc1: O=S1(=O)[CH-]CC=C1Oc1ccccc1 | 196
- [NH]Cc1cc(F)on1: [NH-]Cc1cc(F)on1 | 131